Reaction energies, computed (gas phase, 298.15 K, from a machine-learned potential, ±0.03 eV)

reaction: type, ΔH (eV)
- C#CC(O)C(=O)O + CCO = C#CC(O)C(=O)OCC + O: reverse of the hydrolysis of the C(=O)-O bond, -0.247
- C=CC(O)C(=O)OCN = C#CC(O)C(=O)OCN + [H][H]: reverse of the hydrogenation of the C#C bond to C=C, 2.004
- C=CC(O)C(=O)O + CCO = C=CC(O)C(=O)OCC + O: reverse of the hydrolysis of the C(=O)-O bond, -0.234
- CC(Br)C(O)C(=O)OCF = C=CC(O)C(=O)OCF + Br: reverse of the addition of hydrogen bromide to the C=C bond, 0.801